Computed geometry and vibrations (isolated molecules, Å, at the energy minimum):

C#CC[C@H]1C[C@@H]1Oc1ccccc1, C12H12O:

25
C#CC[C@H]1C[C@@H]1Oc1ccccc1
C -1.0393 -0.5861 3.9994
C -1.4901 -0.7884 2.9001
C -2.0233 -1.0065 1.5563
C -1.7729 0.1512 0.6119
C -1.8857 1.5864 1.0667
C -0.5554 1.0126 0.7246
O 0.0224 1.4937 -0.4542
C 0.8542 0.6352 -1.1154
C 1.4192 1.1267 -2.2921
C 2.2769 0.3281 -3.0308
C 2.5813 -0.9647 -2.6071
C 2.0163 -1.4440 -1.4349
C 1.1504 -0.6530 -0.6803
H -0.6473 -0.4200 4.9719
H -3.0968 -1.1889 1.6309
H -1.5775 -1.9143 1.1444
H -2.0898 -0.0323 -0.4058
H -2.3031 2.2929 0.3664
H -2.0844 1.7732 2.1117
H 0.1443 0.8208 1.5290
H 1.1740 2.1316 -2.6038
H 2.7107 0.7162 -3.9415
H 3.2501 -1.5854 -3.1849
H 2.2451 -2.4439 -1.0932
H 0.7209 -1.0409 0.2306

Harmonic vibrations (cm^-1): 37, 44, 67, 109, 146, 224, 251, 315, 329, 337, 397, 420, 484, 521, 586, 616, 626, 644, 659, 703, 765, 781, 799, 833, 834, 899, 904, 943, 978, 996, 998, 1015, 1023, 1045, 1059, 1100, 1112, 1117, 1130, 1170, 1188, 1193, 1238, 1257, 1281, 1323, 1329, 1357, 1364, 1428, 1485, 1491, 1504, 1532, 1637, 1652, 2176, 3038, 3076, 3149, 3152, 3173, 3183, 3190, 3204, 3211, 3217, 3248, 3463
Zero-point energy: 128.3 kcal/mol
Entropy at 298.15 K (vibrations below 60 cm^-1 counted as 60): 450.0 J/(mol K)
Rotational constants (GHz): 1.762, 0.440, 0.385

C#CC[C@H]1C[C@H]1P(C)C, C8H13P:

22
C#CC[C@H]1C[C@H]1P(C)C
C -1.0405 -1.6571 -2.9487
C -1.4788 -0.9512 -2.0748
C -1.9879 -0.0787 -1.0163
C -1.0616 1.0824 -0.7315
C -1.0992 1.7405 0.6103
C 0.1179 0.9366 0.2004
P 0.4568 -0.6262 1.0641
C 1.7561 -1.3053 -0.0398
C 1.5186 0.0316 2.4106
H -0.6657 -2.2839 -3.7189
H -2.9682 0.3025 -1.3082
H -2.1282 -0.6673 -0.1087
H -0.8913 1.7301 -1.5809
H -1.0049 2.8141 0.6678
H -1.7455 1.2964 1.3560
H 0.9928 1.5184 -0.0720
H 1.2994 -1.6045 -0.9820
H 2.2030 -2.1855 0.4218
H 2.5399 -0.5720 -0.2376
H 0.9135 0.6310 3.0894
H 1.9412 -0.7982 2.9763
H 2.3326 0.6463 2.0225

Harmonic vibrations (cm^-1): 48, 65, 111, 150, 187, 199, 211, 227, 273, 307, 339, 371, 434, 530, 641, 647, 662, 699, 730, 797, 827, 856, 874, 907, 914, 943, 969, 992, 1014, 1062, 1072, 1132, 1156, 1220, 1264, 1314, 1315, 1328, 1333, 1427, 1467, 1468, 1475, 1477, 1482, 1496, 2172, 3022, 3025, 3045, 3088, 3111, 3111, 3117, 3126, 3132, 3132, 3165, 3227, 3462
Zero-point energy: 116.3 kcal/mol
Entropy at 298.15 K (vibrations below 60 cm^-1 counted as 60): 434.3 J/(mol K)
Rotational constants (GHz): 1.979, 1.009, 0.743